# Computed bond lengths and angles (gas phase, atoms numbered as in the SMILES, hydrogens last)

## c1nc(CC[C@@H]2CC[C@H]3CCN[C@H]32)co1

{"bond": "C1:N2", "length_angstrom": 1.288}
{"bond": "N2:C3", "length_angstrom": 1.398}
{"bond": "C3-C4", "length_angstrom": 1.488}
{"bond": "C4-C5", "length_angstrom": 1.530}
{"bond": "C5-C6", "length_angstrom": 1.520}
{"bond": "C6-C7", "length_angstrom": 1.531}
{"bond": "C7-C8", "length_angstrom": 1.527}
{"bond": "C8-C9", "length_angstrom": 1.532}
{"bond": "C9-C10", "length_angstrom": 1.535}
{"bond": "C10-C11", "length_angstrom": 1.535}
{"bond": "C11-N12", "length_angstrom": 1.466}
{"bond": "N12-C13", "length_angstrom": 1.470}
{"bond": "C3:C14", "length_angstrom": 1.351}
{"bond": "C14:O15", "length_angstrom": 1.372}
{"bond": "O15:C1", "length_angstrom": 1.348}
{"bond": "C13-C6", "length_angstrom": 1.535}
{"bond": "C13-C9", "length_angstrom": 1.561}
{"bond": "C1-H16", "length_angstrom": 1.075}
{"bond": "C4-H17", "length_angstrom": 1.091}
{"bond": "C4-H18", "length_angstrom": 1.091}
{"bond": "C5-H19", "length_angstrom": 1.093}
{"bond": "C5-H20", "length_angstrom": 1.092}
{"bond": "C6-H21", "length_angstrom": 1.097}
{"bond": "C7-H22", "length_angstrom": 1.090}
{"bond": "C7-H23", "length_angstrom": 1.094}
{"bond": "C8-H24", "length_angstrom": 1.094}
{"bond": "C8-H25", "length_angstrom": 1.089}
{"bond": "C9-H26", "length_angstrom": 1.091}
{"bond": "C10-H27", "length_angstrom": 1.092}
{"bond": "C10-H28", "length_angstrom": 1.089}
{"bond": "C11-H29", "length_angstrom": 1.089}
{"bond": "C11-H30", "length_angstrom": 1.092}
{"bond": "N12-H31", "length_angstrom": 1.015}
{"bond": "C13-H32", "length_angstrom": 1.094}
{"bond": "C14-H33", "length_angstrom": 1.073}

{"angle": "N2-C1-O15", "value_degrees": 115.1}
{"angle": "C1-N2-C3", "value_degrees": 104.3}
{"angle": "N2-C3-C4", "value_degrees": 121.7}
{"angle": "N2-C3-C14", "value_degrees": 108.3}
{"angle": "C4-C3-C14", "value_degrees": 130.0}
{"angle": "C3-C4-C5", "value_degrees": 112.3}
{"angle": "C4-C5-C6", "value_degrees": 113.2}
{"angle": "C5-C6-C7", "value_degrees": 114.2}
{"angle": "C5-C6-C13", "value_degrees": 114.5}
{"angle": "C7-C6-C13", "value_degrees": 103.8}
{"angle": "C6-C7-C8", "value_degrees": 103.4}
{"angle": "C7-C8-C9", "value_degrees": 103.5}
{"angle": "C8-C9-C10", "value_degrees": 117.6}
{"angle": "C8-C9-C13", "value_degrees": 104.7}

## c1nc(CC[C@@H]2CCC[C@@H]3CCNC[C@@H]3C2)ns1

{"bond": "C1:N2", "length_angstrom": 1.305}
{"bond": "N2:C3", "length_angstrom": 1.374}
{"bond": "C3-C4", "length_angstrom": 1.492}
{"bond": "C4-C5", "length_angstrom": 1.534}
{"bond": "C5-C6", "length_angstrom": 1.536}
{"bond": "C6-C7", "length_angstrom": 1.528}
{"bond": "C7-C8", "length_angstrom": 1.530}
{"bond": "C8-C9", "length_angstrom": 1.530}
{"bond": "C9-C10", "length_angstrom": 1.534}
{"bond": "C10-C11", "length_angstrom": 1.530}
{"bond": "C11-C12", "length_angstrom": 1.523}
{"bond": "C12-N13", "length_angstrom": 1.460}
{"bond": "N13-C14", "length_angstrom": 1.458}
{"bond": "C14-C15", "length_angstrom": 1.533}
{"bond": "C15-C16", "length_angstrom": 1.534}
{"bond": "C3:N17", "length_angstrom": 1.317}
{"bond": "N17:S18", "length_angstrom": 1.647}
{"bond": "S18:C1", "length_angstrom": 1.705}
{"bond": "C16-C6", "length_angstrom": 1.534}
{"bond": "C15-C10", "length_angstrom": 1.536}
{"bond": "C1-H19", "length_angstrom": 1.079}
{"bond": "C4-H20", "length_angstrom": 1.087}
{"bond": "C4-H21", "length_angstrom": 1.091}
{"bond": "C5-H22", "length_angstrom": 1.092}
{"bond": "C5-H23", "length_angstrom": 1.093}
{"bond": "C6-H24", "length_angstrom": 1.097}
{"bond": "C7-H25", "length_angstrom": 1.094}
{"bond": "C7-H26", "length_angstrom": 1.094}
{"bond": "C8-H27", "length_angstrom": 1.092}
{"bond": "C8-H28", "length_angstrom": 1.093}
{"bond": "C9-H29", "length_angstrom": 1.095}
{"bond": "C9-H30", "length_angstrom": 1.092}
{"bond": "C10-H31", "length_angstrom": 1.097}
{"bond": "C11-H32", "length_angstrom": 1.094}
{"bond": "C11-H33", "length_angstrom": 1.095}
{"bond": "C12-H34", "length_angstrom": 1.094}
{"bond": "C12-H35", "length_angstrom": 1.090}
{"bond": "N13-H36", "length_angstrom": 1.014}
{"bond": "C14-H37", "length_angstrom": 1.094}
{"bond": "C14-H38", "length_angstrom": 1.091}
{"bond": "C15-H39", "length_angstrom": 1.095}
{"bond": "C16-H40", "length_angstrom": 1.094}
{"bond": "C16-H41", "length_angstrom": 1.092}

{"angle": "N2-C1-S18", "value_degrees": 112.4}
{"angle": "C1-N2-C3", "value_degrees": 108.4}
{"angle": "N2-C3-C4", "value_degrees": 119.8}
{"angle": "N2-C3-N17", "value_degrees": 118.7}
{"angle": "C4-C3-N17", "value_degrees": 121.5}
{"angle": "C3-C4-C5", "value_degrees": 113.5}
{"angle": "C4-C5-C6", "value_degrees": 117.1}
{"angle": "C5-C6-C7", "value_degrees": 111.1}
{"angle": "C5-C6-C16", "value_degrees": 112.8}
{"angle": "C7-C6-C16", "value_degrees": 114.0}
{"angle": "C6-C7-C8", "value_degrees": 116.4}
{"angle": "C7-C8-C9", "value_degrees": 113.0}
{"angle": "C8-C9-C10", "value_degrees": 116.6}
{"angle": "C9-C10-C11", "value_degrees": 109.3}

## c1nc(CC[C@@H]2CCC[C@@H]3CCNC[C@H]3C2)ns1

{"bond": "C1:N2", "length_angstrom": 1.306}
{"bond": "N2:C3", "length_angstrom": 1.373}
{"bond": "C3-C4", "length_angstrom": 1.495}
{"bond": "C4-C5", "length_angstrom": 1.532}
{"bond": "C5-C6", "length_angstrom": 1.531}
{"bond": "C6-C7", "length_angstrom": 1.533}
{"bond": "C7-C8", "length_angstrom": 1.530}
{"bond": "C8-C9", "length_angstrom": 1.527}
{"bond": "C9-C10", "length_angstrom": 1.528}
{"bond": "C10-C11", "length_angstrom": 1.529}
{"bond": "C11-C12", "length_angstrom": 1.516}
{"bond": "C12-N13", "length_angstrom": 1.456}
{"bond": "N13-C14", "length_angstrom": 1.454}
{"bond": "C14-C15", "length_angstrom": 1.527}
{"bond": "C15-C16", "length_angstrom": 1.534}
{"bond": "C3:N17", "length_angstrom": 1.316}
{"bond": "N17:S18", "length_angstrom": 1.646}
{"bond": "S18:C1", "length_angstrom": 1.704}
{"bond": "C16-C6", "length_angstrom": 1.532}
{"bond": "C15-C10", "length_angstrom": 1.536}
{"bond": "C1-H19", "length_angstrom": 1.079}
{"bond": "C4-H20", "length_angstrom": 1.092}
{"bond": "C4-H21", "length_angstrom": 1.090}
{"bond": "C5-H22", "length_angstrom": 1.093}
{"bond": "C5-H23", "length_angstrom": 1.092}
{"bond": "C6-H24", "length_angstrom": 1.096}
{"bond": "C7-H25", "length_angstrom": 1.091}
{"bond": "C7-H26", "length_angstrom": 1.095}
{"bond": "C8-H27", "length_angstrom": 1.092}
{"bond": "C8-H28", "length_angstrom": 1.094}
{"bond": "C9-H29", "length_angstrom": 1.094}
{"bond": "C9-H30", "length_angstrom": 1.096}
{"bond": "C10-H31", "length_angstrom": 1.099}
{"bond": "C11-H32", "length_angstrom": 1.093}
{"bond": "C11-H33", "length_angstrom": 1.093}
{"bond": "C12-H34", "length_angstrom": 1.102}
{"bond": "C12-H35", "length_angstrom": 1.090}
{"bond": "N13-H36", "length_angstrom": 1.011}
{"bond": "C14-H37", "length_angstrom": 1.104}
{"bond": "C14-H38", "length_angstrom": 1.091}
{"bond": "C15-H39", "length_angstrom": 1.096}
{"bond": "C16-H40", "length_angstrom": 1.095}
{"bond": "C16-H41", "length_angstrom": 1.093}

{"angle": "N2-C1-S18", "value_degrees": 112.4}
{"angle": "C1-N2-C3", "value_degrees": 108.4}
{"angle": "N2-C3-C4", "value_degrees": 119.8}
{"angle": "N2-C3-N17", "value_degrees": 118.7}
{"angle": "C4-C3-N17", "value_degrees": 121.4}
{"angle": "C3-C4-C5", "value_degrees": 114.3}
{"angle": "C4-C5-C6", "value_degrees": 115.4}
{"angle": "C5-C6-C7", "value_degrees": 112.0}
{"angle": "C5-C6-C16", "value_degrees": 109.8}
{"angle": "C7-C6-C16", "value_degrees": 113.2}
{"angle": "C6-C7-C8", "value_degrees": 115.2}
{"angle": "C7-C8-C9", "value_degrees": 113.1}
{"angle": "C8-C9-C10", "value_degrees": 117.8}
{"angle": "C9-C10-C11", "value_degrees": 108.7}

## c1nc(CCCc2nnc[nH]2)c2c(n1)[C@@H]1CC[C@@H]1N2

{"bond": "C1:N2", "length_angstrom": 1.328}
{"bond": "N2:C3", "length_angstrom": 1.346}
{"bond": "C3-C4", "length_angstrom": 1.502}
{"bond": "C4-C5", "length_angstrom": 1.531}
{"bond": "C5-C6", "length_angstrom": 1.532}
{"bond": "C6-C7", "length_angstrom": 1.488}
{"bond": "C7:N8", "length_angstrom": 1.310}
{"bond": "N8:N9", "length_angstrom": 1.386}
{"bond": "N9:C10", "length_angstrom": 1.304}
{"bond": "C10:N11", "length_angstrom": 1.361}
{"bond": "C3:C12", "length_angstrom": 1.388}
{"bond": "C12:C13", "length_angstrom": 1.400}
{"bond": "C13:N14", "length_angstrom": 1.326}
{"bond": "C13-C15", "length_angstrom": 1.496}
{"bond": "C15-C16", "length_angstrom": 1.546}
{"bond": "C16-C17", "length_angstrom": 1.549}
{"bond": "C17-C18", "length_angstrom": 1.547}
{"bond": "C18-N19", "length_angstrom": 1.470}
{"bond": "N14:C1", "length_angstrom": 1.341}
{"bond": "C18-C15", "length_angstrom": 1.561}
{"bond": "N11:C7", "length_angstrom": 1.363}
{"bond": "N19-C12", "length_angstrom": 1.402}
{"bond": "C1-H20", "length_angstrom": 1.082}
{"bond": "C4-H21", "length_angstrom": 1.091}
{"bond": "C4-H22", "length_angstrom": 1.091}
{"bond": "C5-H23", "length_angstrom": 1.092}
{"bond": "C5-H24", "length_angstrom": 1.090}
{"bond": "C6-H25", "length_angstrom": 1.089}
{"bond": "C6-H26", "length_angstrom": 1.092}
{"bond": "C10-H27", "length_angstrom": 1.075}
{"bond": "N11-H28", "length_angstrom": 1.005}
{"bond": "C15-H29", "length_angstrom": 1.089}
{"bond": "C16-H30", "length_angstrom": 1.088}
{"bond": "C16-H31", "length_angstrom": 1.088}
{"bond": "C17-H32", "length_angstrom": 1.087}
{"bond": "C17-H33", "length_angstrom": 1.088}
{"bond": "C18-H34", "length_angstrom": 1.086}
{"bond": "N19-H35", "length_angstrom": 1.015}

{"angle": "N2-C1-N14", "value_degrees": 127.3}
{"angle": "C1-N2-C3", "value_degrees": 118.1}
{"angle": "N2-C3-C4", "value_degrees": 116.9}
{"angle": "N2-C3-C12", "value_degrees": 119.2}
{"angle": "C4-C3-C12", "value_degrees": 123.9}
{"angle": "C3-C4-C5", "value_degrees": 112.8}
{"angle": "C4-C5-C6", "value_degrees": 113.7}
{"angle": "C5-C6-C7", "value_degrees": 113.8}
{"angle": "C6-C7-N8", "value_degrees": 125.3}
{"angle": "C6-C7-N11", "value_degrees": 125.2}
{"angle": "N8-C7-N11", "value_degrees": 109.5}
{"angle": "C7-N8-N9", "value_degrees": 107.9}
{"angle": "N8-N9-C10", "value_degrees": 106.8}
{"angle": "N9-C10-N11", "value_degrees": 110.6}